Tautomeric equilibria, computed (gas phase, 298.15 K, ±3 kJ/mol):

tautomer A: tautomer B; ΔH (A to B) (kJ/mol); ΔG (A to B) (kJ/mol)
- C=CCC=CC(=O)CCc1ccccc1: C=CC=CCC(=O)CCc1ccccc1; -14.0; -13.6
- C=CCC=CC(=O)CCc1ccccc1: C=CCC=CC(O)=CCc1ccccc1; 39.8; 39.2
- C=CCC=CC(=O)CCc1ccccc1: C=CC=CCC(O)=CCc1ccccc1; 34.4; 33.5
- C=CCC=CC(=O)CCc1ccccc1: CC=CC=CC(O)=CCc1ccccc1; 13.4; 11.2
- c1[nH]nc2c1CCOC2: c1n[nH]c2c1CCOC2; 5.4; 5.1